**Reaction thermochemistry (calculated, isolated molecules, 298.15 K, ±3 kJ/mol)**

reaction: type; heat of reaction (kJ/mol)
CC(C)c1ccc(CO)c([N+](=O)[O-])n1 + O → CC(C)c1ccc(CO)cn1 + O[N+](=O)[O-]: reverse of the nitration of the aromatic ring with nitric acid; 125.3
CC(C)c1ccc(C=O)cn1 + [H][H] → CC(C)c1ccc(CO)cn1: reverse of the loss of hydrogen from the alcohol; -59.0